Vibrations (computed, gas phase, harmonic)

C[Si](C)(C)c1cc(OC2CCOCC2)ncc1C#N, C14H20N2O2Si

Vibrational wavenumbers, cm⁻¹: 26, 39, 51, 61, 95, 105, 107, 133, 152, 161, 165, 185, 192, 199, 215, 232, 240, 246, 259, 295, 346, 354, 368, 444, 452, 480, 490, 516, 558, 589, 620, 628, 644, 686, 702, 710, 714, 758, 769, 775, 785, 832, 847, 867, 870, 874, 892, 905, 923, 935, 958, 1004, 1016, 1036, 1084, 1097, 1136, 1165, 1186, 1205, 1219, 1253, 1269, 1287, 1291, 1293, 1299, 1300, 1316, 1334, 1343, 1354, 1382, 1383, 1404, 1420, 1424, 1456, 1462, 1463, 1469, 1473, 1480, 1481, 1497, 1501, 1505, 1515, 1567, 1631, 2271, 2981, 2984, 3029, 3030, 3031, 3051, 3052, 3067, 3106, 3110, 3111, 3112, 3113, 3115, 3116, 3118, 3125, 3126, 3181, 3203
Zero-point energy: 840.3 kJ/mol
Entropy at 298.15 K (vibrations below 60 cm^-1 counted as 60): 614.3 J/(mol K)
Rotational constants (GHz): 0.784, 0.147, 0.134

COC(=O)[C@H](O)[C@H](O)C[Si](C)(C)C, C8H18O4Si

Vibrational wavenumbers, cm⁻¹: 30, 41, 64, 79, 106, 111, 150, 153, 163, 169, 174, 180, 193, 202, 229, 236, 253, 285, 343, 375, 399, 427, 458, 482, 591, 633, 677, 686, 696, 702, 712, 734, 775, 808, 824, 863, 866, 882, 896, 948, 1011, 1039, 1113, 1146, 1155, 1186, 1219, 1224, 1251, 1284, 1286, 1293, 1300, 1311, 1332, 1390, 1425, 1446, 1453, 1458, 1462, 1465, 1471, 1474, 1482, 1487, 1498, 1508, 1787, 3008, 3024, 3025, 3028, 3056, 3058, 3070, 3087, 3105, 3105, 3107, 3108, 3116, 3126, 3154, 3188, 3745, 3784
Zero-point energy: 678.5 kJ/mol
Entropy at 298.15 K (vibrations below 60 cm^-1 counted as 60): 562.6 J/(mol K)
Rotational constants (GHz): 1.004, 0.394, 0.344

ClC/C=C/C=C/c1ccco1, C9H9ClO

Vibrational wavenumbers, cm⁻¹: 38, 50, 84, 89, 176, 192, 228, 300, 363, 406, 430, 551, 604, 676, 721, 749, 764, 806, 832, 878, 882, 899, 922, 948, 957, 1013, 1032, 1102, 1103, 1155, 1182, 1191, 1234, 1264, 1286, 1298, 1320, 1329, 1358, 1427, 1490, 1527, 1599, 1680, 1694, 3088, 3141, 3149, 3168, 3171, 3177, 3258, 3270, 3293
Zero-point energy: 410.0 kJ/mol
Entropy at 298.15 K (vibrations below 60 cm^-1 counted as 60): 434.7 J/(mol K)
Rotational constants (GHz): 4.384, 0.250, 0.244

ClC/C=C\C=C/c1ccco1, C9H9ClO

Vibrational wavenumbers, cm⁻¹: 24, 30, 58, 104, 182, 223, 234, 288, 397, 496, 513, 604, 638, 662, 716, 748, 749, 786, 819, 832, 883, 900, 933, 943, 977, 991, 1014, 1035, 1101, 1108, 1181, 1197, 1241, 1243, 1279, 1292, 1321, 1396, 1431, 1457, 1503, 1530, 1589, 1660, 1684, 3102, 3162, 3172, 3181, 3189, 3218, 3259, 3270, 3293
Zero-point energy: 411.7 kJ/mol
Entropy at 298.15 K (vibrations below 60 cm^-1 counted as 60): 431.2 J/(mol K)
Rotational constants (GHz): 3.569, 0.316, 0.301